Bond dissociation enthalpies (computed, gas phase, 298.15 K, ±0.5 kcal/mol)

CC(C)c1cnc(C=O)cn1

| bond | radicals formed | bond dissociation enthalpy (kcal/mol) |
| --- | --- | --- |
| C-C | [CH3] + C[CH]c1cnc(C=O)cn1 | 75.4 |
| C-C | C[CH]C + O=Cc1cn[c]cn1 | 99.6 |
| C-C | CC(C)c1cn[c]cn1 + [CH]=O | 93.5 |
| C-H | [CH2]C(C)c1cnc(C=O)cn1 + [H] | 102.5 |
| C-H | C[C](C)c1cnc(C=O)cn1 + [H] | 84.8 |
| C-H | CC(C)c1[c]nc(C=O)cn1 + [H] | 107.6 |
| C-H | CC(C)c1cnc([C]=O)cn1 + [H] | 93.0 |
| C-H | CC(C)c1cnc(C=O)[c]n1 + [H] | 108.6 |

C=C(O)Cc1ccncc1

| bond | radicals formed | bond dissociation enthalpy (kcal/mol) |
| --- | --- | --- |
| C-O | C=[C]Cc1ccncc1 + [OH] | 109.7 |
| C-C | C=[C]O + [CH2]c1ccncc1 | 90.6 |
| C-C | [CH2]C(=C)O + [c]1ccncc1 | 90.5 |
| C-H | [CH]=C(O)Cc1ccncc1 + [H] | 113.6 |
| O-H | C=C([O])Cc1ccncc1 + [H] | 85.4 |
| C-H | C=C(O)[CH]c1ccncc1 + [H] | 84.6 |
| C-H | C=C(O)Cc1[c]cncc1 + [H] | 113.4 |
| C-H | C=C(O)Cc1c[c]ncc1 + [H] | 107.3 |

c1nnc(CCc2cc(NCc3nnns3)cs2)[nH]1

| bond | radicals formed | bond dissociation enthalpy (kcal/mol) |
| --- | --- | --- |
| C-C | [c]1nnc[nH]1 + [CH2]Cc1cc(NCc2nnns2)cs1 | 115.9 |
| C-C | [CH2]c1nnc[nH]1 + [CH2]c1cc(NCc2nnns2)cs1 | 69.0 |
| C-C | [CH2]Cc1nnc[nH]1 + [c]1cc(NCc2nnns2)cs1 | 112.1 |
| C-N | [c]1csc(CCc2nnc[nH]2)c1 + [NH]Cc1nnns1 | 104.0 |
| C-N | [NH]c1csc(CCc2nnc[nH]2)c1 + [CH2]c1nnns1 | 63.6 |
| C-C | [CH2]Nc1csc(CCc2nnc[nH]2)c1 + [c]1nnns1 | 101.3 |
| C-H | [c]1nnc(CCc2cc(NCc3nnns3)cs2)[nH]1 + [H] | 119.6 |
| C-H | [CH](Cc1cc(NCc2nnns2)cs1)c1nnc[nH]1 + [H] | 94.9 |
| C-H | [CH](Cc1nnc[nH]1)c1cc(NCc2nnns2)cs1 + [H] | 88.5 |
| C-H | [c]1c(NCc2nnns2)csc1CCc1nnc[nH]1 + [H] | 116.2 |
| N-H | c1nnc(CCc2cc([N]Cc3nnns3)cs2)[nH]1 + [H] | 85.5 |
| C-H | [CH](Nc1csc(CCc2nnc[nH]2)c1)c1nnns1 + [H] | 80.5 |
| C-H | [c]1sc(CCc2nnc[nH]2)cc1NCc1nnns1 + [H] | 118.2 |
| N-H | C1=NN=C(CCc2cc(NCc3nnns3)cs2)[N]1 + [H] | 102.3 |